## Reaction enthalpies from bond strengths (computed, isolated molecules, 298.15 K, bond dissociation enthalpies in kJ/mol, machine-learned potential, ±2 kJ/mol)

CCCSSCS(C)(=O)=O + OO -> CS(=O)(=O)O + CCCSSCO
Broken: S-C in CCCSSCS(C)(=O)=O 274.6, O-O in OO 209.5
Formed: S-O in CS(=O)(=O)O 378.3, C-O in CCCSSCO 374.6
ΔH = 484.1 - 752.9 = -268.8 kJ/mol